**Reaction thermochemistry, calculated (isolated molecules, 298.15 K, machine-learned potential, ±0.7 kcal/mol)**

reaction	type	reaction enthalpy (kcal/mol)	Gibbs energy of reaction (kcal/mol)
CCCNc1cccc(C(N)=O)c1 + chlorine (ClCl) = CCCNc1cc(Cl)cc(C(N)=O)c1 + hydrogen chloride (Cl)	chlorination of the aromatic ring	-29.6	-29.1
CCCNc1cccc(C(N)=O)c1 + chlorine (ClCl) = CCCNc1cccc(C(N)=O)c1Cl + hydrogen chloride (Cl)	chlorination of the aromatic ring	-27.1	-26.4
CCCNc1cccc(C(N)=O)c1 + water (O) = CCCNc1cccc(C(=O)O)c1 + ammonia (N)	hydrolysis of the C(=O)-N bond	0.0	0.2
CCCNc1cccc(C(N)=O)c1 + nitric acid (O[N+](=O)[O-]) = CCCNc1cc(C(N)=O)ccc1[N+](=O)[O-] + water (O)	nitration of the aromatic ring with nitric acid	-32.3	-30.7
CCCNc1cccc(C(N)=O)c1 + nitric acid (O[N+](=O)[O-]) = CCCNc1ccc([N+](=O)[O-])c(C(N)=O)c1 + water (O)	nitration of the aromatic ring with nitric acid	-25.8	-24.2
CCCNc1cccc(C(N)=O)c1 + chlorine (ClCl) = CCC(Cl)Nc1cccc(C(N)=O)c1 + hydrogen chloride (Cl)	chlorination of a saturated carbon	-34.4	-33.0
CCCNc1cccc(C(N)=O)c1 + chlorine (ClCl) = NC(=O)c1cccc(NCCCCl)c1 + hydrogen chloride (Cl)	chlorination of a saturated carbon	-29.3	-28.1
CCCNc1cccc(C(N)=O)c1 + methane (C) = propane (CCC) + CNc1cccc(C(N)=O)c1	exchange of groups with methane	4.5	3.0
COC(=O)c1ccnc(C(=O)O)c1 = COC(=O)c1ccncc1 + carbon dioxide (O=C=O)	loss of carbon dioxide	-3.4	-14.5
COC(=O)c1ccnc(C(=O)O)c1 + chlorine (ClCl) = O=C(OCCl)c1ccnc(C(=O)O)c1 + hydrogen chloride (Cl)	chlorination of a saturated carbon	-27.2	-26.3
COC(=O)c1ccnc(C(=O)O)c1 + chlorine (ClCl) = COC(=O)c1ccnc(C(=O)O)c1Cl + hydrogen chloride (Cl)	chlorination of the aromatic ring	-17.8	-17.4
COC(=O)c1ccnc(C(=O)O)c1 + nitric acid (O[N+](=O)[O-]) = COC(=O)c1cc(C(=O)O)ncc1[N+](=O)[O-] + water (O)	nitration of the aromatic ring with nitric acid	-19.8	-18.4
COC(=O)c1ccnc(C(=O)O)c1 + methane (C) = COC(=O)c1ccnc(C)c1 + formic acid (O=CO)	exchange of groups with methane	8.3	5.3
COC(=O)c1ccnc(C(=O)O)c1 + methanol (CO) = COC(=O)c1ccnc(C(=O)OC)c1 + water (O)	esterification with methanol	-1.9	-0.9
COC(=O)c1ccnc(C(=O)O)c1 + nitric acid (O[N+](=O)[O-]) = COC(=O)c1ccnc(C(=O)O)c1[N+](=O)[O-] + water (O)	nitration of the aromatic ring with nitric acid	-14.8	-13.0
COC(=O)c1ccnc(C(=O)O)c1 + methane (C) = methyl formate (COC=O) + Cc1ccnc(C(=O)O)c1	exchange of groups with methane	6.6	3.8
CCC(O)(C#N)NC(C)=O + methane (C) = CC(=O)NC(O)C#N + propane (CCC)	exchange of groups with methane	9.0	6.9
CCC(O)(C#N)NC(C)=O + chlorine (ClCl) = CCC(O)(C#N)NC(=O)CCl + hydrogen chloride (Cl)	chlorination of a saturated carbon	-26.1	-24.8
CCC(O)(C#N)NC(C)=O + methane (C) = ethane (CC) + CCC(O)(C#N)NC=O	exchange of groups with methane	10.0	9.8
CCC(O)(C#N)NC(C)=O = CC=C(C#N)NC(C)=O + water (O)	loss of water	11.0	-0.9
CCC(O)(C#N)NC(C)=O + water (O) = acetic acid (CC(=O)O) + CCC(N)(O)C#N	hydrolysis of the C(=O)-N bond	4.0	2.5
CCC(O)(C#N)NC(C)=O + water (O) = CCC(O)(NC(C)=O)C(N)=O	addition of water to the C≡N bond	-26.0	-14.0
CCC(O)(C#N)NC(C)=O + chlorine (ClCl) = CC(=O)NC(O)(C#N)CCCl + hydrogen chloride (Cl)	chlorination of a saturated carbon	-28.2	-27.1
CS(=O)(=O)c1cc(O)n[nH]1 + nitric acid (O[N+](=O)[O-]) = CS(=O)(=O)c1[nH]nc(O)c1[N+](=O)[O-] + water (O)	nitration of the aromatic ring with nitric acid	-26.2	-23.9
CS(=O)(=O)c1cc(O)n[nH]1 + chlorine (ClCl) = O=S(=O)(CCl)c1cc(O)n[nH]1 + hydrogen chloride (Cl)	chlorination of a saturated carbon	-22.8	-22.1
CS(=O)(=O)c1cc(O)n[nH]1 + chlorine (ClCl) = CS(=O)(=O)c1[nH]nc(O)c1Cl + hydrogen chloride (Cl)	chlorination of the aromatic ring	-24.0	-23.4
[N-]=[N+]=NCC(=O)CC=O + hydrogen ([H][H]) = NCC(=O)CC=O + nitrogen (N#N)	reduction of the azide with hydrogen	-78.5	-80.2
[N-]=[N+]=NCC(=O)CC=O + chlorine (ClCl) = [N-]=[N+]=NC(Cl)C(=O)CC=O + hydrogen chloride (Cl)	chlorination of a saturated carbon	-28.1	-27.2
[N-]=[N+]=NCC(=O)CC=O + methanol (CO) = COC(O)(CC=O)CN=[N+]=[N-]	addition of methanol to the carbonyl group	-13.4	0.4
[N-]=[N+]=NCC(=O)CC=O + hydrogen cyanide (C#N) = N#CC(O)(CC=O)CN=[N+]=[N-]	addition of hydrogen cyanide to the carbonyl group	-14.1	-2.0
[N-]=[N+]=NCC(=O)CC=O + hydrogen ([H][H]) = [N-]=[N+]=NCC(O)CC=O	hydrogenation of the C=O bond	-19.8	-10.2
[N-]=[N+]=NCC(=O)CC=O + water (O) = [N-]=[N+]=NCC(O)(O)CC=O	hydration of the carbonyl group	-10.5	1.9
[N-]=[N+]=NCC(=O)CC=O + hydroxylamine (NO) = [N-]=[N+]=NCC(=O)CC=NO + water (O)	oxime formation	-13.4	-11.5
[N-]=[N+]=NCC(=O)CC=O + water (O) = [N-]=[N+]=NCC(=O)CC(O)O	hydration of the carbonyl group	-10.7	1.6
C=Cc1cnnnc1OCC + methane (C) = C=Cc1cnnnc1OC + ethane (CC)	exchange of groups with methane	6.0	5.2
C=Cc1cnnnc1OCC + methane (C) = ethylene (C=C) + CCOc1nnncc1C	exchange of groups with methane	5.3	4.0
C=Cc1cnnnc1OCC + nitric acid (O[N+](=O)[O-]) = C=Cc1c(OCC)nnnc1[N+](=O)[O-] + water (O)	nitration of the aromatic ring with nitric acid	-21.4	-20.3
C=Cc1cnnnc1OCC + hydrogen chloride (Cl) = CCOc1nnncc1CCCl	addition of hydrogen chloride to the C=C bond	-13.5	-2.9
C=Cc1cnnnc1OCC + bromine (BrBr) = CCOc1nnncc1C(Br)CBr	addition of bromine to the C=C bond	-24.9	-13.1
C=Cc1cnnnc1OCC + hydrogen chloride (Cl) = CCOc1nnncc1C(C)Cl	addition of hydrogen chloride to the C=C bond	-13.7	-3.0
C=Cc1cnnnc1OCC + hydrogen bromide (Br) = CCOc1nnncc1CCBr	addition of hydrogen bromide to the C=C bond	-15.7	-4.9
C=Cc1cnnnc1OCC + chlorine (ClCl) = C=Cc1cnnnc1OCCCl + hydrogen chloride (Cl)	chlorination of a saturated carbon	-26.3	-25.5